# Tautomers (computed, isolated molecules, 298.15 K, from a machine-learned potential, ±2 kJ/mol)

tautomer A: tautomer B | ΔH (A to B) (kJ/mol) | ΔG (A to B) (kJ/mol) | B at equilibrium (%)
CC(=O)CN(C)C(=O)CC#N: C=C(O)CN(C)C(O)=CC#N | 104 | 108 | <1
CC(=O)CN(C)C(=O)CC#N: CC(=O)CN(C)C(O)=CC#N | 55 | 57 | <1
CC(=O)CN(C)C(=O)CC#N: CC(O)=CN(C)C(=O)CC#N | 31 | 36 | <1
CC(=O)CN(C)C(=O)CC#N: C=C(O)CN(C)C(=O)CC#N | 39 | 45 | <1
COC(=O)CC(=O)N(C)CC(=O)OC: COC(=O)C=C(O)N(C)C=C(O)OC | 123 | 127 | <1
COC(=O)CC(=O)N(C)CC(=O)OC: COC(=O)C=C(O)N(C)CC(=O)OC | 19 | 23 | <1
COC(=O)CC(=O)N(C)CC(=O)OC: COC(O)=CC(=O)N(C)C=C(O)OC | 143 | 146 | <1
COC(=O)CC(=O)N(C)CC(=O)OC: COC(=O)CN(C)C(=O)C=C(O)OC | 31 | 34 | <1
CC(=O)Oc1cccc(C=CCCO)c1: C=C(O)Oc1cccc(C=CCCO)c1 | 103 | 100 | <1
CN(C=O)CC=O: CN(C=O)C=CO | 12 | 16 | <1
COCNC(=O)CBr: COCN=C(O)CBr | 54 | 56 | <1
COCNC(=O)CBr: COCNC(O)=CBr | 95 | 94 | <1
CC(=O)Nc1cccnc1C(C)(C)C: C=C(O)Nc1cccnc1C(C)(C)C | 97 | 100 | <1
CC(=O)Nc1cccnc1C(C)(C)C: CC(O)=Nc1cccnc1C(C)(C)C | 31 | 33 | <1